# Vibrations of C/C=C/c1cccc(-c2cccs2)c1, C13H12S, computed (isolated molecules, harmonic)

Frequencies (harmonic, cm-1): 30, 54, 74, 92, 131, 162, 198, 263, 287, 302, 323, 387, 432, 450, 500, 567, 610, 626, 633, 694, 704, 706, 763, 784, 828, 843, 863, 880, 908, 916, 921, 959, 988, 994, 1014, 1027, 1066, 1071, 1100, 1109, 1132, 1188, 1206, 1247, 1284, 1311, 1331, 1345, 1351, 1384, 1418, 1457, 1483, 1488, 1500, 1521, 1574, 1624, 1651, 1711, 3031, 3092, 3120, 3137, 3152, 3176, 3179, 3189, 3203, 3212, 3226, 3255
Zero-point energy: 547 kJ/mol
Entropy at 298.15 K (vibrations below 60 cm^-1 counted as 60): 472.5 J/(mol K)
Rotational constants (GHz): 1.066, 0.350, 0.268